Computed enthalpies of isomers (isolated molecules, 298.15 K)

**C6H9NO3Si (±2 kJ/mol)**

{"isomer": "N#CCCC(=O)OC(=O)C[SiH3]", "delta_h_relative_to_the_lowest_isomer_listed_kj_per_mol": 77}
{"isomer": "NC(=O)[SiH2]OCc1ccco1", "delta_h_relative_to_the_lowest_isomer_listed_kj_per_mol": 34}
{"isomer": "NC(=O)CO[SiH2]c1ccco1", "delta_h_relative_to_the_lowest_isomer_listed_kj_per_mol": 5}
{"isomer": "CC(=O)[C@@H]1C(=O)NC(=O)[C@H]1[SiH3]", "delta_h_relative_to_the_lowest_isomer_listed_kj_per_mol": 0}

**C7H15N3O2 (±0.9 kJ/mol)**

{"isomer": "CN[C@@H]1CNC[C@@H](/C=N/O)[C@H]1O", "delta_h_relative_to_the_lowest_isomer_listed_kj_per_mol": 10}
{"isomer": "CN[C@@H]1CNC[C@H](/C=N/O)[C@@H]1O", "delta_h_relative_to_the_lowest_isomer_listed_kj_per_mol": 7}
{"isomer": "CN[C@@H]1CNC[C@@H](/C=N/O)[C@@H]1O", "delta_h_relative_to_the_lowest_isomer_listed_kj_per_mol": 4}
{"isomer": "CN[C@@H]1CNC[C@@H](/C=N\\O)[C@@H]1O", "delta_h_relative_to_the_lowest_isomer_listed_kj_per_mol": 0}

**C16H19N5O2S (±1.4 kJ/mol)**

{"isomer": "CSC1(OC[C@@H]2CC[C@@H](C#Cc3c[nH]nn3)C2)Cc2nonc2C1", "delta_h_relative_to_the_lowest_isomer_listed_kj_per_mol": 11}
{"isomer": "CSC1(OC[C@@H]2CC[C@H](C#Cc3c[nH]nn3)C2)Cc2nonc2C1", "delta_h_relative_to_the_lowest_isomer_listed_kj_per_mol": 0}